Geometry and vibrations, calculated (isolated molecules, Å, at the energy minimum):

CO[C@H]1CC[C@@H]([C@@H](C)n2ncnn2)CC1, C10H18N4O:

Harmonic vibrations (cm^-1): 32, 48, 57, 69, 90, 168, 181, 195, 226, 242, 261, 301, 330, 342, 394, 409, 423, 487, 521, 545, 672, 718, 732, 739, 788, 831, 848, 896, 929, 931, 946, 957, 1003, 1021, 1040, 1058, 1061, 1089, 1099, 1115, 1131, 1148, 1166, 1174, 1184, 1189, 1204, 1223, 1225, 1241, 1274, 1309, 1309, 1318, 1338, 1368, 1376, 1386, 1388, 1392, 1395, 1401, 1402, 1420, 1421, 1476, 1481, 1484, 1492, 1494, 1502, 1504, 1508, 1509, 1521, 2984, 2998, 3011, 3032, 3035, 3038, 3042, 3054, 3059, 3084, 3086, 3089, 3092, 3097, 3134, 3136, 3148, 3292
Zero-point energy: 757 kJ/mol
Entropy at 298.15 K (vibrations below 60 cm^-1 counted as 60): 502.4 J/(mol K)
Rotational constants (GHz): 1.184, 0.338, 0.299

33
C10H18N4O
H -1.753 -0.082 1.882
C -2.434 2.015 0.299
H -1.559 -1.225 0.557
H -1.969 2.692 1.013
C -1.369 1.279 -0.499
C 1.068 -1.942 1.169
H 1.084 4.673 -2.057
C 1.753 -0.868 0.332
N -0.667 2.126 -2.679
H 2.522 -1.308 -0.305
H 2.268 -0.187 1.014
C 0.746 -0.095 -0.511
H 0.125 1.274 1.021
H 1.265 0.671 -1.088
H -1.830 0.580 -1.197
H 2.062 -4.178 0.334
H 1.823 -3.219 -1.143
C -1.022 -0.534 1.212
H 0.276 -0.775 -1.227
C -0.008 -1.319 2.040
C 0.466 3.795 -2.029
H 1.811 -2.446 1.801
H 0.723 -4.556 -0.770
O 0.419 -2.919 0.367
H 0.474 -0.652 2.759
N -0.682 2.236 -1.365
C 1.311 -3.751 -0.338
H -3.057 1.306 0.838
H -3.072 2.594 -0.366
H -0.511 -2.105 2.603
C -0.342 0.537 0.358
N 0.066 3.124 -3.123
N 0.013 3.261 -0.901

CO[C@H]1CC[C@H]([C@@H](C)n2ncnn2)CC1, C10H18N4O:

Harmonic vibrations (cm^-1): 40, 47, 56, 76, 85, 173, 177, 203, 221, 227, 253, 272, 293, 336, 399, 419, 465, 470, 488, 522, 587, 717, 730, 740, 799, 807, 889, 895, 916, 938, 967, 989, 1021, 1023, 1042, 1056, 1068, 1079, 1097, 1128, 1136, 1154, 1166, 1178, 1184, 1197, 1206, 1229, 1237, 1251, 1280, 1292, 1312, 1318, 1332, 1349, 1356, 1375, 1386, 1394, 1399, 1401, 1409, 1420, 1422, 1480, 1485, 1491, 1494, 1498, 1502, 1504, 1508, 1510, 1520, 2948, 2999, 3007, 3011, 3026, 3033, 3039, 3054, 3061, 3080, 3083, 3090, 3091, 3097, 3135, 3136, 3148, 3293
Zero-point energy: 756 kJ/mol
Entropy at 298.15 K (vibrations below 60 cm^-1 counted as 60): 505.2 J/(mol K)
Rotational constants (GHz): 1.291, 0.301, 0.263

33
C10H18N4O
C 2.654 -0.043 -1.960
H -5.373 0.617 1.042
C -0.385 -0.133 -1.621
C 1.934 -0.540 -0.718
N 2.798 -0.335 0.444
H -1.296 1.352 1.208
H -3.998 0.241 2.092
H 1.806 -1.622 -0.758
C 3.894 0.548 1.931
N 3.201 -1.324 1.217
H -0.496 -1.215 -1.754
H 2.762 1.040 -1.927
H -0.145 -1.457 0.796
C 0.579 0.124 -0.464
H -2.536 -1.079 -0.131
H -1.654 1.581 -1.301
H 0.623 -0.155 1.684
C -2.354 0.005 -0.060
C -1.402 0.269 1.098
H -4.570 -0.963 0.916
C -4.415 0.107 1.092
H 2.097 -0.315 -2.853
H -1.815 -0.114 2.032
H 0.753 1.203 -0.384
O -3.596 0.668 0.092
H 4.389 1.278 2.543
N 3.198 0.860 0.844
H -2.437 0.275 -2.179
H 3.644 -0.490 -2.027
C -0.040 -0.367 0.844
N 3.911 -0.775 2.178
C -1.750 0.494 -1.361
H 0.018 0.262 -2.554